## Geometry (calculated, isolated molecules, Å, at the energy minimum)

29
C11H17N
H 0.1171 1.8877 -0.3790
H -2.1780 2.4569 2.4330
H 2.8789 -0.6738 -3.7898
H 1.9974 -2.8927 -0.3333
C 0.3411 -0.6576 1.1812
H 0.2699 1.0032 2.5394
H 3.4547 -1.2026 -2.2073
C 0.9766 -1.1431 -0.9377
C -1.6414 2.4591 1.4825
C 1.2919 -1.1867 -2.3939
H -1.0010 -0.1800 2.8405
N 1.4745 -2.0827 -0.0586
H -3.2551 0.7098 0.1115
C 0.2730 -0.2472 -0.1729
C -0.4108 0.2963 2.0563
H -0.7284 3.0420 1.6091
H 2.7604 0.4027 -2.3926
H 1.2110 -2.2129 -2.7614
C 1.0884 -1.8033 1.2368
H 0.5336 -0.6089 -2.9229
H 1.3765 -2.4471 2.0486
C -2.6148 0.2457 0.8631
C -0.5309 1.0092 -0.3034
C -1.3228 1.0410 1.0373
C 2.6795 -0.6328 -2.7193
H -2.3978 -0.7751 0.5455
H -2.2681 2.9659 0.7468
H -3.1693 0.2014 1.8015
H -1.2059 1.0255 -1.1611
SMILES: CCc1[nH]cc2c1CC(C)(C)C2

33
C11H15FN4O2
H -4.0972 0.3564 0.7044
H -3.4818 -1.5061 2.2308
C 2.1687 0.2459 -2.2655
N -0.3305 1.0847 -0.7918
O -0.3368 -0.9642 0.2111
C 0.0778 -0.2038 -0.6460
O 2.8611 -0.3412 0.6311
H -3.1823 0.0293 3.0416
C -1.1403 1.7887 0.1102
H -1.8322 -0.8771 2.3451
N -0.8299 3.1016 0.3574
H 2.0982 -3.3899 0.6491
C 2.5429 -1.4473 0.2345
H 2.4584 1.0133 -1.5525
C -2.8749 -0.6022 2.2069
C -3.0420 0.1240 0.8737
C -2.2549 1.3857 0.7979
H 0.2136 1.6743 -1.3993
H 1.9882 0.6773 -3.2463
H 2.6561 -2.4372 1.9825
C 2.1581 -1.6415 -1.2219
H 0.5098 -1.1617 -2.4911
C 1.0624 -0.6708 -1.6884
H 4.1388 -0.7811 -1.8287
H -3.3864 2.5769 2.1476
N -2.6112 2.5133 1.5138
C 3.1335 -0.9611 -2.1960
F 1.9009 -2.9763 -1.4789
C -1.7402 3.5061 1.2095
H 3.1567 -1.5209 -3.1284
N 2.5481 -2.5622 0.9924
H -1.8114 4.4933 1.6302
H -2.7213 -0.5264 0.0649
SMILES: CCc1[nH]cnc1NC(=O)[C@H]1CC[C@@]1(F)C(N)=O

46
C18H24N4
H 1.4672 -1.3636 2.6239
H -0.8979 4.4991 1.0540
H -1.7792 2.9814 1.2474
H 0.2917 -2.9497 -2.6147
C 1.2549 0.8492 2.2427
C 0.4346 -0.0293 -0.6877
C 2.9971 0.6152 0.7091
C 2.3178 -3.3214 -0.5610
H -1.9245 -2.1522 -2.0208
C -1.0894 -1.8578 -1.3838
H -0.1208 -0.4898 -2.6993
N 3.6712 -1.6353 0.4570
H 0.9207 0.8972 -1.0032
C 0.0563 -2.8448 -1.5512
C -0.6092 -0.4486 -1.7175
C 0.0180 3.1282 2.4638
C 0.2303 1.6713 2.6783
C 1.3032 -2.4050 -0.8288
C -0.7852 3.4255 1.1971
H -3.3730 1.3994 -0.6555
H -0.2789 3.0146 0.3243
N 2.3661 1.3393 1.5515
H -1.8619 0.5310 -3.9803
H -0.2271 -3.8371 -1.1974
H -3.2881 1.2112 -3.1942
N -0.6400 0.8566 3.3159
H -2.1651 0.5817 0.3332
N -0.2394 -0.4310 3.3694
H -3.2949 -0.3584 -0.6409
C 3.4751 -2.8970 0.0692
H -1.2548 1.5752 -1.8245
C 0.9126 -0.4449 2.7126
C -2.5180 0.4438 -3.1140
C -2.6908 0.5496 -0.6215
H 4.2819 -3.5894 0.2712
C -1.7367 0.5913 -1.8128
H -3.0159 -0.5258 -3.1640
H -0.4793 3.5601 3.3345
H 2.2081 -4.3575 -0.8536
C 1.4823 -1.0801 -0.4233
H 3.9060 1.0407 0.2911
H -0.0697 0.2012 0.2544
H 1.0030 3.5879 2.3884
H -1.4436 -1.8837 -0.3497
H -1.4948 1.1166 3.7715
C 2.6803 -0.7649 0.2391
SMILES: CCc1[nH]ncc1/N=C\c1nccc2c1C[C@H](C(C)C)CC2

26
C9H10BrF3N2O
C 0.9726 -1.1648 -1.7259
H -1.9310 1.2905 1.2448
N 2.2722 -1.1904 0.3331
C 1.1306 -0.8381 -0.3782
H -0.2305 -0.9349 -3.4800
F -1.5290 -0.8227 2.2447
C -1.8729 1.4760 0.1772
C -1.4027 2.9102 -0.0671
O 0.3021 0.2810 1.5798
H 1.7141 -1.7887 -2.1983
N 2.9585 -2.3319 -0.1370
H 2.6740 -3.1558 0.3804
C -0.2511 -0.5510 2.4838
H 2.1540 -1.1519 1.3311
H -2.8729 1.3388 -0.2301
Br -2.4568 0.8208 -2.8867
H -1.3470 3.1229 -1.1335
C -0.9410 0.4926 -0.4745
H -0.4145 3.0654 0.3648
H -2.0908 3.6208 0.3884
C 0.1359 -0.0593 0.2203
F -0.1511 0.0203 3.6695
C -1.0397 0.1496 -1.8233
C -0.1120 -0.6815 -2.4371
H 3.9458 -2.1840 0.0098
F 0.3836 -1.7338 2.5438
SMILES: CCc1c(Br)ccc(NN)c1OC(F)(F)F

31
C13H14N4
C 0.3453 -0.0432 -0.2395
C 1.2560 2.2320 0.0111
C -0.8708 -1.7236 -1.5832
H -1.3942 2.2654 3.0952
H -0.7163 -0.1136 2.8979
C -0.5769 -0.1817 0.7817
C -1.8142 -1.8533 -0.5446
H 2.7995 -0.7487 0.2140
C -0.4993 0.5758 2.0802
C -1.6598 -1.0976 0.5924
N -3.3871 -1.3938 2.5073
H 3.5053 0.8698 0.2743
H 1.9271 -0.0495 -2.4743
H 2.1228 2.7780 -0.3624
C -0.1126 -2.3031 -3.6388
C -2.6184 -1.2641 1.6505
C 2.6222 0.2806 0.5217
H 0.5154 0.9319 2.2346
C 0.1976 -0.8205 -1.4281
C -1.4843 1.7446 2.1433
N 0.9534 -1.4586 -3.6108
C 1.0934 -0.7371 -2.5231
H 0.3848 2.5478 -0.5591
H -0.2153 -2.8938 -4.5391
H 1.1084 2.5168 1.0590
N -1.0191 -2.4738 -2.7101
H -1.2969 2.4582 1.3429
N 1.4817 0.8145 -0.2005
H 2.4962 0.2955 1.6124
H -2.6336 -2.5477 -0.6569
H -2.5104 1.3930 2.0520
SMILES: CCc1c(C#N)cc2ncncc2c1N(C)C

39
C15H19N3O2
C 0.5293 -2.6819 -0.5228
H -0.4491 2.4419 -1.5201
H 1.5290 -0.4050 -3.5060
C 1.6600 -1.0856 -2.6613
H 0.6444 -3.3019 0.3658
C 1.6880 0.8436 -1.0216
H 1.5211 -2.9016 -3.8282
C -3.0357 2.0195 0.5285
H 2.0746 -1.4761 0.0364
C 1.0408 -0.4818 -1.4038
H -0.5439 -2.5385 -0.6787
H -0.0155 -2.3064 -3.2258
N -4.4498 1.5106 2.1691
H -1.0884 -0.2297 3.1821
H 0.7305 2.2046 3.4920
C -2.3701 2.4224 -0.6242
H -0.0252 -0.3117 -1.5953
C -0.0115 1.5028 3.8654
H -0.8954 2.0560 4.1819
C -0.9951 1.1467 1.5880
H 2.1838 -3.5908 -1.5458
C -0.3225 1.5469 0.4306
C -0.3700 0.4863 2.7812
O 1.8972 1.5316 1.2469
N 1.1042 -1.3683 -0.2434
H 0.6265 -4.3086 -1.9377
H -2.8758 2.9039 -1.4459
H 0.3989 0.9946 4.7367
H 2.7659 0.7228 -0.9047
C -2.3695 1.4037 1.5765
C 1.0376 -2.4457 -2.9639
N -3.3309 1.1257 2.5414
C 1.1541 1.3381 0.3069
C 1.1333 -3.3610 -1.7476
H 0.5157 -0.0616 2.4701
C -1.0129 2.1540 -0.6433
H 2.7373 -1.2001 -2.5014
H 1.5190 1.5807 -1.8090
O -4.3301 2.1197 0.8308
SMILES: CCc1c(C(=O)C[C@H]2CCCCN2)ccc2onnc12